Conformers, calculated (isolated molecules, atoms numbered as in the SMILES, hydrogens last, ±0.1 kcal/mol)

C#Cc1cnc(O)cn1

conformer	shape	energy above the lowest (kcal/mol)
1	N5-C6-O7-H12 0°	0.00
2	N5-C6-O7-H12 180°	4.39

C#Cc1cnc(OC(C)=O)cn1

conformer	shape	energy above the lowest (kcal/mol)
1	N5-C6-O7-C8 125°; C6-O7-C8-C9 -179°	0.00
2	N5-C6-O7-C8 41°; C6-O7-C8-C9 26°	3.14

C=Cc1cnc(Br)cn1

conformer	shape	energy above the lowest (kcal/mol)
1	C1-C2-C3-C4 -179°	0.00
2	C1-C2-C3-C4 -12°	0.98

C=Cc1cnc(C#N)cn1

conformer	shape	energy above the lowest (kcal/mol)
1	C1-C2-C3-C4 180°	0.00
2	C1-C2-C3-C4 10°	0.86

C=Cc1cnc(C(C)(C)C)cn1

conformer	shape	energy above the lowest (kcal/mol)
1	C1-C2-C3-C4 -179°; N5-C6-C7-C8 59°	0.00
2	C1-C2-C3-C4 -9°; N5-C6-C7-C8 0°	1.71

C=Cc1cnc(C(N)=O)cn1

conformer	shape	energy above the lowest (kcal/mol)
1	C1-C2-C3-C4 180°; N5-C6-C7-N8 0°; C6-C7-N8-H16 -180°	0.00
2	C1-C2-C3-C4 -11°; N5-C6-C7-N8 0°; C6-C7-N8-H16 -180°	0.95
3	C1-C2-C3-C4 -180°; N5-C6-C7-N8 -150°; C6-C7-N8-H16 173°	7.93